Calculated positions (Å), relaxed positions (Å), forces (eV/Å, ±0.009) and work on the way back, half of force times distance (eV), a distorted molecule. Atoms in the order of the SMILES, hydrogens last

## COC/C=C/C=C\C=C/[C@H]1CO1

atom x y z x0 y0 z0 Fx Fy Fz work
C1 -0.188 4.230 3.814 -0.142 4.206 3.745 5.913 -1.295 -0.548 0.170
O2 0.508 3.550 2.729 0.511 3.546 2.686 0.611 1.384 0.149 -0.005
C3 0.288 2.184 2.719 0.272 2.153 2.729 -0.490 -1.075 0.624 0.024
C4 1.061 1.494 1.562 1.023 1.502 1.620 0.902 4.320 4.926 0.143
C5 0.507 0.706 0.753 0.462 0.673 0.729 -1.236 -4.022 -4.537 0.149
C6 1.219 0.020 -0.344 1.221 0.018 -0.318 -0.358 0.252 1.053 0.013
C7 0.755 -0.902 -1.220 0.742 -0.853 -1.232 0.634 1.606 0.799 0.030
C8 -0.573 -1.312 -1.336 -0.637 -1.290 -1.337 -3.193 -1.960 -2.086 0.082
C9 -1.054 -2.220 -2.337 -1.111 -2.190 -2.218 -3.956 4.672 7.163 0.609
C10 -0.282 -2.892 -3.202 -0.327 -2.904 -3.237 0.215 -3.508 -3.805 0.083
C11 -0.713 -4.249 -3.600 -0.724 -4.249 -3.668 -0.541 0.701 -1.025 0.038
O12 -1.019 -3.139 -4.479 -1.005 -3.120 -4.488 0.803 -0.288 0.677 0.000
H13 -1.134 4.063 3.670 -1.226 4.058 3.695 -5.512 -0.959 -0.145 0.254
H14 0.243 3.863 4.748 0.214 3.845 4.716 -0.479 0.062 0.175 0.004
H15 0.036 5.241 3.680 0.079 5.264 3.653 0.327 1.520 -0.057 0.025
H16 0.573 1.745 3.727 0.605 1.757 3.697 0.060 0.208 -0.935 0.016
H17 -0.818 2.065 2.677 -0.800 1.945 2.636 0.465 -0.649 -0.435 0.052
H18 2.100 1.767 1.536 2.085 1.721 1.564 0.350 -0.055 -0.164 -0.004
H19 -0.515 0.465 0.790 -0.602 0.480 0.801 -1.317 0.004 0.435 0.060
H20 2.246 0.285 -0.352 2.276 0.260 -0.355 0.920 0.088 -0.411 0.013
H21 1.432 -1.174 -1.974 1.448 -1.257 -1.946 0.866 -0.698 -0.754 0.025
H22 -1.345 -0.853 -0.681 -1.349 -0.860 -0.646 0.695 -0.529 -0.477 -0.008
H23 -2.206 -2.420 -2.212 -2.166 -2.433 -2.208 2.471 0.139 -0.789 0.047
H24 0.732 -2.670 -3.313 0.715 -2.636 -3.356 1.354 0.404 -0.278 0.001
H25 -0.032 -4.928 -4.067 0.028 -4.925 -4.055 0.530 -0.326 0.128 0.016
H26 -1.592 -4.697 -3.165 -1.592 -4.709 -3.210 -0.032 0.005 0.319 -0.007

Sum of the work: 1.831 eV. Energy above the relaxed shape: 1.774 eV